Enthalpies of homolysis (calculated, isolated molecules, 298.15 K, some bonds left out, ±2 kJ/mol)

COC(=O)c1nc(F)co1:

bond: radicals formed; enthalpy of homolysis (kJ/mol)
- C-O: [CH3] + [O]C(=O)c1nc(F)co1; 377.5
- C-H: [CH2]OC(=O)c1nc(F)co1 + [H]; 416.8
- C-O: C[O] + O=[C]c1nc(F)co1; 422.2
- C-C: CO[C]=O + Fc1co[c]n1; 457.5
- C-H: COC(=O)c1nc(F)[c]o1 + [H]; 517.2
- C-F: COC(=O)c1n[c]co1 + [F]; 540.3

O=c1ccn(C2CCC2)cc1:

- C-N: O=C1C=C[N]C=C1 + [CH]1CCC1; 328.9
- C-H: O=c1ccn([C]2CCC2)cc1 + [H]; 386.6
- C-H: O=c1ccn(C2[CH]CC2)cc1 + [H]; 419.4
- C-H: O=c1ccn(C2C[CH]C2)cc1 + [H]; 421.3
- C-H: O=c1c[c]n(C2CCC2)cc1 + [H]; 463.5
- C-H: O=c1[c]cn(C2CCC2)cc1 + [H]; 483.4

CCC1CCCCC1Br:

- C-Br: CCC1[CH]CCCC1 + [Br]; 303.1
- C-C: [CH2]C + BrC1[CH]CCCC1; 355.6
- C-C: [CH3] + [CH2]C1CCCCC1Br; 376.8
- C-H: CCC1CCC[CH]C1Br + [H]; 401.9
- C-H: CCC1CCCC[C]1Br + [H]; 408.9
- C-H: C[CH]C1CCCCC1Br + [H]; 413.5
- C-H: CCC1C[CH]CCC1Br + [H]; 413.7
- C-H: CCC1[CH]CCCC1Br + [H]; 415.8
- C-H: CCC1CC[CH]CC1Br + [H]; 416.4
- C-H: [CH2]CC1CCCCC1Br + [H]; 423.9

CC(C)(C)CCCCCc1ccccc1:

- C-C: [CH2]CCCC(C)(C)C + [CH2]c1ccccc1; 323.0
- C-C: C[C](C)C + [CH2]CCCCc1ccccc1; 358.6
- C-C: [CH3] + C[C](C)CCCCCc1ccccc1; 363.7
- C-H: CC(C)(C)CCCC[CH]c1ccccc1 + [H]; 366.5
- C-C: [CH2]CC(C)(C)C + [CH2]CCc1ccccc1; 369.5
- C-C: [CH2]C(C)(C)C + [CH2]CCCc1ccccc1; 370.2
- C-C: [CH2]CCC(C)(C)C + [CH2]Cc1ccccc1; 374.9
- C-H: CC(C)(C)C[CH]CCCc1ccccc1 + [H]; 407.4
- C-H: CC(C)(C)CCC[CH]Cc1ccccc1 + [H]; 411.0
- C-H: CC(C)(C)CC[CH]CCc1ccccc1 + [H]; 414.1
- C-H: CC(C)(C)[CH]CCCCc1ccccc1 + [H]; 415.5
- C-H: [CH2]C(C)(C)CCCCCc1ccccc1 + [H]; 426.3
- C-C: [CH2]CCCCC(C)(C)C + [c]1ccccc1; 429.6
- C-H: CC(C)(C)CCCCCc1[c]cccc1 + [H]; 470.0
- C-H: CC(C)(C)CCCCCc1c[c]ccc1 + [H]; 470.3
- C-H: CC(C)(C)CCCCCc1cc[c]cc1 + [H]; 472.2

C=CCNC=CC(C)(C)C:

- C-N: [CH2]C=C + CC(C)(C)C=C[NH]; 232.9
- C-C: C=CCNC=C[C](C)C + [CH3]; 303.4
- C-H: C=C[CH]NC=CC(C)(C)C + [H]; 321.7
- N-H: C=CC[N]C=CC(C)(C)C + [H]; 354.5
- C-C: [CH]=C + [CH2]NC=CC(C)(C)C; 383.3
- C-C: [CH]=CNCC=C + C[C](C)C; 409.4
- C-N: C=CC[NH] + [CH]=CC(C)(C)C; 412.2
- C-H: [CH2]C(C)(C)C=CNCC=C + [H]; 427.0
- C-H: C=CCN[C]=CC(C)(C)C + [H]; 445.9
- C-H: C=[C]CNC=CC(C)(C)C + [H]; 453.3
- C-H: C=CCNC=[C]C(C)(C)C + [H]; 457.1
- C-H: [CH]=CCNC=CC(C)(C)C + [H]; 465.8

CN(C)c1ncc(C(N)=O)cc1S(N)(=O)=O:

- C-N: [CH3] + C[N]c1ncc(C(N)=O)cc1S(N)(=O)=O; 292.7
- C-S: CN(C)c1[c]cc(C(N)=O)cn1 + N[S](=O)=O; 324.0
- N-S: CN(C)c1ncc(C(N)=O)cc1[S](=O)=O + [NH2]; 329.3
- C-H: [CH2]N(C)c1ncc(C(N)=O)cc1S(N)(=O)=O + [H]; 392.8
- C-N: C[N]C + NC(=O)c1cn[c]c(S(N)(=O)=O)c1; 399.6
- C-N: CN(C)c1ncc([C]=O)cc1S(N)(=O)=O + [NH2]; 415.4
- C-C: CN(C)c1nc[c]cc1S(N)(=O)=O + N[C]=O; 425.5
- C-H: CN(C)c1n[c]c(C(N)=O)cc1S(N)(=O)=O + [H]; 437.0
- N-H: CN(C)c1ncc(C(N)=O)cc1S([NH])(=O)=O + [H]; 444.4
- N-H: CN(C)c1ncc(C([NH])=O)cc1S(N)(=O)=O + [H]; 460.2
- C-H: CN(C)c1ncc(C(N)=O)[c]c1S(N)(=O)=O + [H]; 470.1

C=Cc1ccc2c(-c3ccccc3)c[nH]c2c1:

- N-H: C=Cc1ccc2c(c1)[N]C=C2c1ccccc1 + [H]; 363.2
- C-H: C=[C]c1ccc2c(-c3ccccc3)c[nH]c2c1 + [H]; 430.7
- C-H: [CH]=Cc1ccc2c(-c3ccccc3)c[nH]c2c1 + [H]; 464.2
- C-H: C=Cc1ccc2c(-c3c[c]ccc3)c[nH]c2c1 + [H]; 470.2
- C-H: C=Cc1[c]cc2c(-c3ccccc3)c[nH]c2c1 + [H]; 470.5
- C-H: C=Cc1c[c]c2c(-c3ccccc3)c[nH]c2c1 + [H]; 470.5
- C-H: C=Cc1ccc2c(-c3[c]cccc3)c[nH]c2c1 + [H]; 471.1
- C-H: C=Cc1ccc2c(-c3cc[c]cc3)c[nH]c2c1 + [H]; 472.3
- C-H: C=Cc1[c]c2[nH]cc(-c3ccccc3)c2cc1 + [H]; 474.6
- C-C: [CH]=C + [c]1ccc2c(-c3ccccc3)c[nH]c2c1; 487.2
- C-H: C=Cc1ccc2c(-c3ccccc3)[c][nH]c2c1 + [H]; 498.9
- C-C: C=Cc1ccc2[c]c[nH]c2c1 + [c]1ccccc1; 525.3